Geometry, calculated (gas phase, Å, at the energy minimum)

**COC(=O)[C@H]1CC[C@@H]1S[C@@H]1CCCCO1, C11H18O3S**

33
COC(=O)[C@H]1CC[C@@H]1S[C@@H]1CCCCO1
O -0.865 -2.313 -1.536
C -1.301 -1.330 -0.991
C -1.455 0.013 -1.633
C -2.551 1.862 -1.730
H 3.968 1.156 2.069
C 3.134 -0.567 1.052
H 0.270 0.905 1.367
C 1.770 -1.045 0.593
H 2.789 2.040 0.078
C 2.212 1.760 0.962
C 0.906 1.135 0.500
H 2.454 0.575 2.740
H 2.001 2.666 1.530
O 1.137 -0.064 -0.220
C -1.726 -2.627 0.903
H 3.771 -0.431 0.176
H 3.596 -1.328 1.684
S 0.009 2.264 -0.571
C -2.866 0.408 -2.146
O -1.771 -1.344 0.274
H 1.134 -1.259 1.463
H -3.346 2.463 -1.295
C 2.992 0.752 1.804
H -3.084 0.208 -3.191
H -2.135 -2.480 1.897
H -2.322 -3.345 0.344
H -0.702 -2.988 0.958
H -3.644 -0.024 -1.519
C -1.486 1.294 -0.772
H -2.084 2.410 -2.548
H -1.918 1.080 0.204
H -0.714 0.096 -2.424
H 1.830 -1.941 -0.021

Rotational constants (GHz): 0.735, 0.450, 0.316

**C=CO[C@H](/C=C\CCl)CN, C7H12ClNO**

22
C=CO[C@H](/C=C\CCl)CN
H 2.588 2.175 1.479
C 0.632 1.697 2.119
H 0.942 1.067 -2.349
C 0.572 0.356 -0.381
H -2.082 -0.074 -0.233
H 1.726 -0.468 -1.981
H 0.750 2.264 3.029
H -0.749 -2.446 1.238
O 1.737 1.038 0.067
N -0.379 -0.540 -2.438
H 1.322 -1.417 0.648
C 0.394 -0.927 0.375
H -0.302 1.183 1.961
H -0.295 1.011 -0.267
H -0.408 -1.516 -2.171
C -0.764 -1.509 0.695
C 1.660 1.664 1.271
C 0.799 0.102 -1.865
H -2.756 -1.697 -0.073
H -0.337 -0.511 -3.446
Cl -2.936 -0.494 1.928
C -2.114 -0.956 0.394

Rotational constants (GHz): 1.295, 0.767, 0.536

**N#C[C@H]1CC[C@@H](F)CN1C(=O)c1nccnc1Cl, C11H10ClFN4O**

28
N#C[C@H]1CC[C@@H](F)CN1C(=O)c1nccnc1Cl
F 0.749 -3.023 0.494
N 2.005 1.166 -0.035
N 2.452 2.302 -2.546
Cl -0.086 2.449 -3.121
C -0.387 1.403 -0.250
H -1.724 -2.768 1.103
O -0.977 2.408 0.101
N -3.884 -1.334 -0.798
H 4.460 2.163 -2.095
H 4.062 1.115 0.152
H -2.760 -0.973 2.468
H 0.705 -0.863 -1.020
C -2.121 -0.018 0.642
C 1.237 2.077 -2.089
N -0.890 0.146 -0.117
C 0.158 -1.816 0.836
H -0.808 -2.568 2.595
H 0.893 -1.235 1.397
C 3.460 1.971 -1.733
H -2.498 0.982 0.851
H -1.222 -0.118 2.563
C -1.828 -0.777 1.940
C 3.240 1.398 -0.490
C 0.998 1.523 -0.826
C -0.190 -1.084 -0.449
H -0.842 -1.713 -1.059
C -1.084 -2.081 1.661
C -3.118 -0.732 -0.175

Rotational constants (GHz): 0.597, 0.284, 0.228

**CC(C)[C@H]1C[C@@H](C#N)CCC1=O, C10H15NO**

27
CC(C)[C@H]1C[C@@H](C#N)CCC1=O
C 0.620 -1.423 -1.925
H -2.253 2.781 0.229
H -0.053 3.626 1.214
C -0.312 1.881 -0.032
H -0.163 2.451 -0.951
H 0.239 -1.773 -2.881
H -2.310 1.216 -0.575
H 1.702 -1.287 -2.019
H 1.433 0.661 -0.281
C 0.343 0.516 -0.269
H 1.849 -1.662 0.525
C -1.815 1.783 0.210
C 0.335 -2.421 -0.804
H -1.027 -0.723 0.864
H 0.340 -0.134 1.795
C 0.045 -0.522 0.821
H -0.734 -2.637 -0.761
C 0.014 -0.066 -1.636
C 0.368 2.626 1.111
H 0.846 -3.363 -0.997
H 0.224 2.114 2.064
H 1.440 2.729 0.941
H -2.032 1.316 1.172
O -0.668 0.513 -2.452
C 0.512 -2.801 1.622
C 0.771 -1.843 0.544
N 0.286 -3.555 2.469

Rotational constants (GHz): 1.297, 0.669, 0.504

**CC(=O)/C=C\C(N)=O, C5H7NO2**

15
CC(=O)/C=C\C(N)=O
H -0.969 -1.673 0.256
O -1.224 -0.411 -0.996
H -1.208 1.416 -2.694
C 0.497 0.740 0.216
O 1.211 -1.966 2.528
H -0.665 -3.044 1.318
C 0.541 -1.469 1.634
H 1.637 0.324 1.889
C -0.490 1.646 -1.914
C -0.475 0.544 -0.891
C 0.884 -0.069 1.218
H 0.505 1.770 -2.343
H -0.752 2.589 -1.432
H 0.986 1.707 0.185
N -0.478 -2.103 1.027

Rotational constants (GHz): 5.141, 1.178, 0.967

**C=CCCC(=O)SCc1ccncc1, C11H13NOS**

27
C=CCCC(=O)SCc1ccncc1
H -3.335 0.397 -1.529
H 0.508 -2.577 -1.837
C -0.911 -1.313 -2.831
H 2.441 1.604 -0.508
C -1.998 -0.841 -0.393
H 2.167 2.998 1.601
C -0.308 -2.307 0.769
C 0.642 -0.042 1.950
N -1.962 -0.489 -2.773
H -0.075 -3.359 0.615
H 2.693 0.589 2.011
C 0.420 1.953 -0.917
C 1.703 0.997 2.220
C 1.427 2.235 1.352
C -2.485 -0.272 -1.565
H -0.497 -1.486 -3.816
O -0.530 0.135 2.181
H 0.443 2.627 1.607
H -0.554 2.243 -0.543
H 0.490 1.687 -1.962
C -0.901 -1.692 -0.464
H 1.650 1.262 3.276
C 1.480 1.916 -0.111
H -0.973 -2.207 1.623
S 1.268 -1.524 1.207
H -2.451 -0.607 0.560
C -0.351 -1.930 -1.722

Rotational constants (GHz): 0.915, 0.492, 0.401